**Conformers (computed, gas phase, atoms numbered as in the SMILES, hydrogens last, machine-learned potential, ±0.1 kcal/mol)**

O=C(F)/C=C/[C@H](O)c1ccc(Cl)cc1:

conformer,shape,energy above the lowest (kcal/mol)
1,O1-C2-C4-C5 180°; C4-C5-C6-O7 3°; C5-C6-O7-H18 -173°; C5-C6-C8-C9 -111°,0.00
2,O1-C2-C4-C5 180°; C4-C5-C6-O7 137°; C5-C6-O7-H18 179°; C5-C6-C8-C9 75°,1.10
3,O1-C2-C4-C5 179°; C4-C5-C6-O7 -123°; C5-C6-O7-H18 57°; C5-C6-C8-C9 -84°,1.19
4,O1-C2-C4-C5 1°; C4-C5-C6-O7 7°; C5-C6-O7-H18 65°; C5-C6-C8-C9 88°,1.43
5,O1-C2-C4-C5 180°; C4-C5-C6-O7 124°; C5-C6-O7-H18 56°; C5-C6-C8-C9 89°,2.52

NS(=O)(=O)c1ccc2c(c1)SCCCN2:

conformer,shape,energy above the lowest (kcal/mol)
1,H16-N1-S2-O3 3°; N1-S2-C5-C6 -86°,0.00
2,H16-N1-S2-O3 19°; N1-S2-C5-C6 110°,0.19
3,H16-N1-S2-O3 131°; N1-S2-C5-C6 92°,0.35
4,H16-N1-S2-O3 136°; N1-S2-C5-C6 101°,0.57

NC(=O)CC(=O)CF:

conformer,shape,energy above the lowest (kcal/mol)
1,H9-N1-C2-O3 168°; N1-C2-C4-C5 20°; C2-C4-C5-O6 -10°; C4-C5-C7-F8 6°; hydrogen bond N1-H···O6 1.97 Å,0.00
2,H9-N1-C2-O3 -173°; N1-C2-C4-C5 -165°; C2-C4-C5-O6 -120°; C4-C5-C7-F8 17°,0.85
3,H9-N1-C2-O3 -9°; N1-C2-C4-C5 -46°; C2-C4-C5-O6 48°; C4-C5-C7-F8 -177°; hydrogen bond N1-H···O6 2.06 Å,0.86

c1nnnc2c1CCSCC2:

conformer,shape,energy above the lowest (kcal/mol)
1,differs in other angles,0.00
2,differs in other angles,2.95

CN(c1csc(CC(=O)[C@H]2CN[C@H]3NCSC[C@H]32)c1)c1cnon1:

conformer,shape,energy above the lowest (kcal/mol)
1,C1-N2-C3-C4 -112°; S5-C6-C7-C8 -102°; C6-C7-C8-O9 -115°; C7-C8-C10-C11 151°; C1-N2-C20-C21 -173°,0.00
2,C1-N2-C3-C4 20°; S5-C6-C7-C8 81°; C6-C7-C8-O9 -129°; C7-C8-C10-C11 149°; C1-N2-C20-C21 27°,0.52
3,C1-N2-C3-C4 177°; S5-C6-C7-C8 -104°; C6-C7-C8-O9 -125°; C7-C8-C10-C11 154°; C1-N2-C20-C21 -3°,0.80
4,C1-N2-C3-C4 -120°; S5-C6-C7-C8 -69°; C6-C7-C8-O9 142°; C7-C8-C10-C11 174°; C1-N2-C20-C21 -177°,2.05

CN(c1csc(CC(=O)[C@H]2CN[C@H]3NCSC[C@@H]32)c1)c1cnon1:

conformer,shape,energy above the lowest (kcal/mol)
1,C1-N2-C3-C4 -111°; S5-C6-C7-C8 -148°; C6-C7-C8-O9 -86°; C7-C8-C10-C11 176°; C1-N2-C20-C21 -176°; N12 on C13 equatorial; C10 on C18 equatorial,0.00
2,C1-N2-C3-C4 58°; S5-C6-C7-C8 -56°; C6-C7-C8-O9 90°; C7-C8-C10-C11 -76°; C1-N2-C20-C21 -176°; N12 on C13 equatorial; C10 on C18 equatorial,0.03
3,C1-N2-C3-C4 -7°; S5-C6-C7-C8 -143°; C6-C7-C8-O9 -101°; C7-C8-C10-C11 160°; C1-N2-C20-C21 3°; N12 on C13 equatorial; C10 on C18 equatorial,0.71
4,C1-N2-C3-C4 172°; S5-C6-C7-C8 -133°; C6-C7-C8-O9 -75°; C7-C8-C10-C11 -40°; C1-N2-C20-C21 4°; N12 on C13 equatorial; C10 on C18 equatorial,1.97
5,C1-N2-C3-C4 -24°; S5-C6-C7-C8 -69°; C6-C7-C8-O9 114°; C7-C8-C10-C11 -35°; C1-N2-C20-C21 160°; N12 on C13 equatorial; C10 on C18 equatorial,2.22